Isomers, computed (isolated molecules, 298.15 K)

C7H16O2Si (±1.9 kJ/mol):

isomer,enthalpy above the lowest of these (kJ/mol)
CC(=O)OCC[Si](C)(C)C,0.0
COC[C@H]1O[C@@H]1[Si](C)(C)C,218.2

C8H9F3O3 (±1 kJ/mol):

isomer,enthalpy above the lowest of these (kJ/mol)
C=C[C@H](O/C=C/C(C)=O)OC(F)(F)F,0.0
C=C[C@H](O/C=C\C(C)=O)OC(F)(F)F,7.0

C7H10N2O2 (±2 kJ/mol):

isomer,enthalpy above the lowest of these (kJ/mol)
CN(C)c1cocc1C(N)=O,30.2
CC(=O)Cc1cc(CO)n[nH]1,31.4
CCc1cc(C(=O)OC)n[nH]1,0.0

C19H25N3S (±1.4 kJ/mol):

isomer,enthalpy above the lowest of these (kJ/mol)
c1c[nH]c(CCC[C@H]2CC[C@@H]3NCSc4cccnc4[C@H]3C2)c1,0.0
c1c[nH]c(CCC[C@H]2CC[C@H]3NCSc4cccnc4[C@H]3C2)c1,16.0
c1c[nH]c(CCC[C@H]2CC[C@@H]3NCSc4cccnc4[C@@H]3C2)c1,12.2
c1c[nH]c(CCC[C@H]2CC[C@H]3NCSc4cccnc4[C@@H]3C2)c1,6.5

C6H11BrO3 (±1.9 kJ/mol):

isomer,enthalpy above the lowest of these (kJ/mol)
COC[C@H](CBr)OC(C)=O,50.4
CC(=O)O[C@H](CBr)CCO,0.0
O=C(CCCO)C[C@H](O)Br,40.3
CC(=O)C[C@H](O)[C@H](O)CBr,24.2

C20H24N2O (±1.4 kJ/mol):

isomer,enthalpy above the lowest of these (kJ/mol)
O=C(Nc1cc2ccccc2cn1)[C@H]1CC[C@@H]2CCCC[C@H]2C1,0.0
O=C(Nc1cc2ccccc2cn1)[C@H]1CC[C@H]2CCCC[C@H]2C1,10.9
O=C(Nc1cc2ccccc2cn1)[C@H]1CC[C@@H]2CCCC[C@@H]2C1,12.1
O=C(Nc1cc2ccccc2cn1)[C@H]1CC[C@H]2CCCC[C@@H]2C1,26.2

C10H9NS (±0.9 kJ/mol):

isomer,enthalpy above the lowest of these (kJ/mol)
N#Cc1ccc([C@H]2C[C@@H]2S)cc1,0.0
N#Cc1ccc([C@H]2C[C@H]2S)cc1,0.9

C7H11N3O (±0.9 kJ/mol):

isomer,enthalpy above the lowest of these (kJ/mol)
N#C[C@H]1CCC[C@H](C(N)=O)N1,0.0
N#C[C@H]1CCC[C@@H](C(N)=O)N1,0.0